One bond to hydrogen stretched or pressed, calculated positions (Å) and forces (kJ/mol/Å, ±0.9). Atoms in the order of the SMILES, hydrogens last

| molecule | bond | relaxed length (Å) | length (Å) | force on H, away from its neighbour (kJ/mol/Å) | energy above the relaxed shape (kJ/mol) |
| --- | --- | --- | --- | --- | --- |
| C[S@](=O)NC(=S)NCO | O9–H17 | 0.965 | 1.254 | -513.7 | 104.7 |
| N#Cc1ccc(C2=C[C@H]2C(N)=O)cc1 | C14–H22 | 1.080 | 1.297 | -409.2 | 54.3 |

C[S@](=O)NC(=S)NCO

17
positions, forces
C 1.158 -1.738 -2.471 -0.3 0.3 -1.0
S 0.836 -1.481 -0.729 -1.4 -2.7 0.4
O -0.348 -2.280 -0.391 1.7 0.7 -0.2
N 0.300 0.129 -0.968 2.0 10.5 0.2
C 0.022 0.933 0.122 -11.3 -28.7 12.8
S 0.236 2.577 0.035 -7.0 17.4 3.5
N -0.438 0.272 1.195 10.0 6.7 -16.9
C -0.776 0.978 2.418 -9.7 44.3 -16.3
O -1.927 1.759 2.303 89.9 368.9 -289.0
H 1.445 -2.782 -2.570 -0.5 0.2 0.2
H 0.240 -1.542 -3.023 0.5 -0.6 0.8
H 1.975 -1.097 -2.795 0.3 0.3 0.3
H 0.652 0.640 -1.765 -0.8 -1.7 -1.2
H -0.801 -0.662 1.055 0.5 -0.5 -2.1
H 0.089 1.580 2.694 6.7 -2.8 0.4
H -0.967 0.229 3.180 -5.3 -1.4 4.4
H -1.630 2.701 1.530 -75.3 -410.8 304.0

N#Cc1ccc(C2=C[C@H]2C(N)=O)cc1

22
positions, forces
N -1.227 -0.711 -5.389 0.3 -0.4 0.9
C -1.011 -0.458 -4.279 0.6 0.5 -0.9
C -0.748 -0.139 -2.906 -19.7 0.9 -15.1
C 0.510 -0.396 -2.362 0.2 3.0 8.3
C 0.758 -0.086 -1.033 3.9 -3.1 -1.6
C -0.244 0.480 -0.244 1.8 0.1 -1.2
C 0.032 0.794 1.137 -2.7 0.0 -1.7
C -0.299 1.239 2.310 -1.6 1.0 0.6
C 1.124 0.757 2.171 4.1 0.0 -0.7
C 1.573 -0.546 2.759 -0.3 -1.6 1.9
N 0.609 -1.497 2.901 3.1 1.3 -0.1
O 2.734 -0.737 3.067 -2.4 0.3 -1.1
C -1.504 0.735 -0.797 -22.0 4.5 -5.9
C -1.759 0.427 -2.121 -330.6 67.5 -146.2
H 1.281 -0.834 -2.978 -0.5 -0.3 -1.2
H 1.728 -0.284 -0.595 -1.4 0.6 -0.8
H -1.006 1.679 2.987 0.5 -0.5 0.0
H 1.939 1.473 2.122 -1.2 -0.6 0.4
H -0.349 -1.313 2.680 -1.0 0.3 -0.5
H 0.867 -2.374 3.312 0.1 -0.1 0.0
H -2.277 1.175 -0.183 1.0 0.1 1.2
H -2.923 0.658 -2.645 367.7 -73.4 163.8